Computed bond dissociation enthalpy by substituent (isolated molecules, 298.15 K, ±0.6 kcal/mol)

substituent	molecule	product	bond dissociation enthalpy (kcal/mol)
dimethylamino	CN(C)c1cc2ccc(-c3ccccc3)cc2o1	CN(C)c1cc2ccc(-c3ccccc3)[c]c2o1 + [H]	114.7
cyclopropyl	c1ccc(-c2ccc3cc(C4CC4)oc3c2)cc1	[c]1c(-c2ccccc2)ccc2cc(C3CC3)oc12 + [H]	114.8
amino	Nc1cc2ccc(-c3ccccc3)cc2o1	Nc1cc2ccc(-c3ccccc3)[c]c2o1 + [H]	114.8
ethyl	CCc1cc2ccc(-c3ccccc3)cc2o1	CCc1cc2ccc(-c3ccccc3)[c]c2o1 + [H]	114.8
aminomethyl	NCc1cc2ccc(-c3ccccc3)cc2o1	NCc1cc2ccc(-c3ccccc3)[c]c2o1 + [H]	114.9
methylthio	CSc1cc2ccc(-c3ccccc3)cc2o1	CSc1cc2ccc(-c3ccccc3)[c]c2o1 + [H]	115.0
carbamoyl	NC(=O)c1cc2ccc(-c3ccccc3)cc2o1	NC(=O)c1cc2ccc(-c3ccccc3)[c]c2o1 + [H]	115.1
mercapto	Sc1cc2ccc(-c3ccccc3)cc2o1	Sc1cc2ccc(-c3ccccc3)[c]c2o1 + [H]	115.1
ethynyl	C#Cc1cc2ccc(-c3ccccc3)cc2o1	C#Cc1cc2ccc(-c3ccccc3)[c]c2o1 + [H]	115.2
fluoro	Fc1cc2ccc(-c3ccccc3)cc2o1	Fc1cc2ccc(-c3ccccc3)[c]c2o1 + [H]	115.3
carboxy	O=C(O)c1cc2ccc(-c3ccccc3)cc2o1	O=C(O)c1cc2ccc(-c3ccccc3)[c]c2o1 + [H]	115.4
cyano	N#Cc1cc2ccc(-c3ccccc3)cc2o1	N#Cc1cc2ccc(-c3ccccc3)[c]c2o1 + [H]	115.6

substituent	molecule	product	bond dissociation enthalpy (kcal/mol)
amino	NCC(=O)C[N+](=O)[O-]	NC[C]=O + [CH2][N+](=O)[O-]	79.5
mercapto	O=C(CS)C[N+](=O)[O-]	O=[C]CS + [CH2][N+](=O)[O-]	79.8
nitroamino	O=C(CN[N+](=O)[O-])C[N+](=O)[O-]	O=[C]CN[N+](=O)[O-] + [CH2][N+](=O)[O-]	80.2
dimethylamino	CN(C)CC(=O)C[N+](=O)[O-]	CN(C)C[C]=O + [CH2][N+](=O)[O-]	80.2
cyclopropyl	O=C(CC1CC1)C[N+](=O)[O-]	O=[C]CC1CC1 + [CH2][N+](=O)[O-]	80.4
isopropyl	CC(C)CC(=O)C[N+](=O)[O-]	CC(C)C[C]=O + [CH2][N+](=O)[O-]	80.5
hydroxymethyl	O=C(CCO)C[N+](=O)[O-]	O=[C]CCO + [CH2][N+](=O)[O-]	80.8
methoxy	COCC(=O)C[N+](=O)[O-]	COC[C]=O + [CH2][N+](=O)[O-]	81.0
acetoxy	CC(=O)OCC(=O)C[N+](=O)[O-]	CC(=O)OC[C]=O + [CH2][N+](=O)[O-]	81.3
methoxycarbonyl	COC(=O)CC(=O)C[N+](=O)[O-]	COC(=O)C[C]=O + [CH2][N+](=O)[O-]	81.5
methylsulfonyl	CS(=O)(=O)CC(=O)C[N+](=O)[O-]	CS(=O)(=O)C[C]=O + [CH2][N+](=O)[O-]	82.2
acetamido	CC(=O)NCC(=O)C[N+](=O)[O-]	CC(=O)NC[C]=O + [CH2][N+](=O)[O-]	83.0